Reaction enthalpies from bond strengths, calculated (isolated molecules, 298.15 K, bond dissociation enthalpies in kJ/mol, machine-learned potential, ±1.9 kJ/mol)

CC(=O)N=CC=O + O → CC(=O)N=C(O)C=O + [H][H]: ΔH 6.6 kJ/mol
  broken: C-H in CC(=O)N=CC=O 405.6, O-H in O 496.4
  formed: C-O in CC(=O)N=C(O)C=O 460.0, H-H in [H][H] 435.4